## Reaction enthalpies from bond strengths (calculated, isolated molecules, 298.15 K, bond dissociation enthalpies in kJ/mol, ±2 kJ/mol)

NC(=O)c1ccco1 + O -> NO + O=Cc1ccco1
Broken: N-C in NC(=O)c1ccco1 420, O-H in O 496
Formed: N-O in NO 266, C-H in O=Cc1ccco1 382
ΔH = 916 - 648 = 268 kJ/mol